Bond strengths, computed (isolated molecules, 298.15 K, machine-learned potential, ±0.5 kcal/mol)

COc1ccc(P(C)(C)=O)cc1:

bond	radicals formed	bond dissociation enthalpy (kcal/mol)
C-O	[CH3] (methyl radical) + CP(C)(=O)c1ccc([O])cc1	66.9
C-P	COc1ccc([P](C)=O)cc1 + [CH3] (methyl radical)	85.4
C-H	[CH2]Oc1ccc(P(C)(C)=O)cc1 + [H] (hydrogen atom)	98.0
C-P	COc1cc[c]cc1 + C[P](C)=O	99.1
C-O	C[O] (methoxy radical) + CP(C)(=O)c1cc[c]cc1	102.7
C-H	[CH2]P(C)(=O)c1ccc(OC)cc1 + [H] (hydrogen atom)	102.8
C-H	COc1c[c]c(P(C)(C)=O)cc1 + [H] (hydrogen atom)	111.5
C-H	COc1[c]cc(P(C)(C)=O)cc1 + [H] (hydrogen atom)	112.5

C=Cc1cccc(C=C)c1C(C)=O:

bond	radicals formed	bond dissociation enthalpy (kcal/mol)
C-C	C=Cc1cccc(C=C)c1[C]=O + [CH3] (methyl radical)	82.4
C-C	C=Cc1[c]c(C=C)ccc1 + C[C]=O (acetyl radical)	91.4
C-H	[CH2]C(=O)c1c(C=C)cccc1C=C + [H] (hydrogen atom)	96.1
C-H	C=[C]c1cccc(C=C)c1C(C)=O + [H] (hydrogen atom)	102.5
C-H	[CH]=Cc1cccc(C=C)c1C(C)=O + [H] (hydrogen atom)	111.1
C-C	[CH]=C (vinyl radical) + C=Cc1ccc[c]c1C(C)=O	112.4
C-H	C=Cc1[c]ccc(C=C)c1C(C)=O + [H] (hydrogen atom)	112.5
C-H	C=Cc1c[c]cc(C=C)c1C(C)=O + [H] (hydrogen atom)	112.7

CCC(=O)OCC1CC1:

bond	radicals formed	bond dissociation enthalpy (kcal/mol)
C-C	[CH3] (methyl radical) + [CH2]C(=O)OCC1CC1	86.6
C-O	CCC([O])=O + [CH2]C1CC1	86.9
C-C	[CH2]C (ethyl radical) + O=[C]OCC1CC1	93.0
C-H	C[CH]C(=O)OCC1CC1 + [H] (hydrogen atom)	93.7
C-H	CCC(=O)O[CH]C1CC1 + [H] (hydrogen atom)	96.9
C-C	[CH2]OC(=O)CC + [CH]1CC1	98.7
C-O	CC[C]=O + [O]CC1CC1	99.8
C-H	[CH2]CC(=O)OCC1CC1 + [H] (hydrogen atom)	101.8
C-H	CCC(=O)OC[C]1CC1 + [H] (hydrogen atom)	107.3
C-H	CCC(=O)OCC1[CH]C1 + [H] (hydrogen atom)	109.1

C#CCC(=O)Nc1cccc(C(=O)O)c1:

bond	radicals formed	bond dissociation enthalpy (kcal/mol)
C-C	C#C[CH2] + O=[C]Nc1cccc(C(=O)O)c1	77.4
C-H	C#C[CH]C(=O)Nc1cccc(C(=O)O)c1 + [H] (hydrogen atom)	86.3
C-N	C#CC[C]=O + [NH]c1cccc(C(=O)O)c1	87.7
N-H	C#CCC(=O)[N]c1cccc(C(=O)O)c1 + [H] (hydrogen atom)	100.0
C-C	C#CCC(=O)Nc1c[c]ccc1 + O=[C]O	107.0
O-H	C#CCC(=O)Nc1cccc(C([O])=O)c1 + [H] (hydrogen atom)	109.7
C-O	C#CCC(=O)Nc1cccc([C]=O)c1 + [OH] (hydroxyl radical)	109.8
C-H	C#CCC(=O)Nc1c[c]cc(C(=O)O)c1 + [H] (hydrogen atom)	113.0
C-H	C#CCC(=O)Nc1[c]ccc(C(=O)O)c1 + [H] (hydrogen atom)	113.5
C-N	C#CCC([NH])=O + O=C(O)c1c[c]ccc1	113.6
C-H	C#CCC(=O)Nc1cc[c]c(C(=O)O)c1 + [H] (hydrogen atom)	114.6
C-H	C#CCC(=O)Nc1[c]c(C(=O)O)ccc1 + [H] (hydrogen atom)	114.6
C-C	[C]#C + [CH2]C(=O)Nc1cccc(C(=O)O)c1	121.8
C-H	[C]#CCC(=O)Nc1cccc(C(=O)O)c1 + [H] (hydrogen atom)	133.8

CCN(C)C(=O)CC(=O)O:

bond	radicals formed	bond dissociation enthalpy (kcal/mol)
C-C	CCN(C)[C]=O + [CH2]C(=O)O	82.4
C-C	[CH3] (methyl radical) + [CH2]N(C)C(=O)CC(=O)O	82.9
C-N	CC[N]C(=O)CC(=O)O + [CH3] (methyl radical)	90.3
C-C	[CH2]C(=O)N(C)CC + O=[C]O	90.6
C-N	[CH2]C (ethyl radical) + C[N]C(=O)CC(=O)O	91.1
C-H	[CH2]N(CC)C(=O)CC(=O)O + [H] (hydrogen atom)	92.7
C-H	CCN(C)C(=O)[CH]C(=O)O + [H] (hydrogen atom)	92.9
C-H	C[CH]N(C)C(=O)CC(=O)O + [H] (hydrogen atom)	93.4
C-N	CC[N]C + O=[C]CC(=O)O	94.3
C-H	[CH2]CN(C)C(=O)CC(=O)O + [H] (hydrogen atom)	102.4
C-O	CCN(C)C(=O)C[C]=O + [OH] (hydroxyl radical)	111.2
O-H	CCN(C)C(=O)CC([O])=O + [H] (hydrogen atom)	112.1

CC(=O)NCC=CC(=O)CCN:

bond	radicals formed	bond dissociation enthalpy (kcal/mol)
C-H	CC(=O)N[CH]C=CC(=O)CCN + [H] (hydrogen atom)	74.1
C-C	[CH2]C(=O)C=CCNC(C)=O + [CH2]N	78.1
C-N	CC([NH])=O + [CH2]C=CC(=O)CCN	78.3
C-C	CC(=O)NCC=C[C]=O + [CH2]CN	85.5
C-N	[CH2]CC(=O)C=CCNC(C)=O + [NH2] (amino radical)	86.6
C-C	[CH3] (methyl radical) + NCCC(=O)C=CCN[C]=O	88.4
C-H	CC(=O)NCC=CC(=O)C[CH]N + [H] (hydrogen atom)	92.1
C-H	CC(=O)NCC=CC(=O)[CH]CN + [H] (hydrogen atom)	93.7
C-C	[CH2]NC(C)=O + [CH]=CC(=O)CCN	94.5
C-C	[CH]=CCNC(C)=O + NCC[C]=O	97.0
C-N	C[C]=O (acetyl radical) + [NH]CC=CC(=O)CCN	97.6
C-H	[CH2]C(=O)NCC=CC(=O)CCN + [H] (hydrogen atom)	98.4
N-H	CC(=O)NCC=CC(=O)CC[NH] + [H] (hydrogen atom)	101.0
C-H	CC(=O)NC[C]=CC(=O)CCN + [H] (hydrogen atom)	107.1
N-H	CC(=O)[N]CC=CC(=O)CCN + [H] (hydrogen atom)	107.8
C-H	CC(=O)NCC=[C]C(=O)CCN + [H] (hydrogen atom)	109.0

O=CC1(O)COC(F)O1:

bond	radicals formed	bond dissociation enthalpy (kcal/mol)
C-C	[CH]=O (formyl radical) + O[C]1COC(F)O1	81.8
C-O	O=C[C]1COC(F)O1 + [OH] (hydroxyl radical)	87.8
C-H	O=[C]C1(O)COC(F)O1 + [H] (hydrogen atom)	93.0
C-H	O=CC1(O)[CH]OC(F)O1 + [H] (hydrogen atom)	97.0
C-H	O=CC1(O)CO[C](F)O1 + [H] (hydrogen atom)	103.0
O-H	[O]C1(C=O)COC(F)O1 + [H] (hydrogen atom)	106.2
C-F	O=CC1(O)CO[CH]O1 + [F] (fluorine atom)	122.2

CN(C)c1cc(O)n[nH]1:

bond	radicals formed	bond dissociation enthalpy (kcal/mol)
C-N	[CH3] (methyl radical) + C[N]c1cc(O)n[nH]1	65.2
N-H	CN(C)C1=CC(O)=N[N]1 + [H] (hydrogen atom)	83.9
O-H	CN(C)c1cc([O])n[nH]1 + [H] (hydrogen atom)	85.3
C-H	[CH2]N(C)c1cc(O)n[nH]1 + [H] (hydrogen atom)	92.5
C-N	C[N]C + Oc1c[c][nH]n1	101.6
C-O	CN(C)c1c[c]n[nH]1 + [OH] (hydroxyl radical)	117.2
C-H	CN(C)c1[c]c(O)n[nH]1 + [H] (hydrogen atom)	121.5